**Effects of one substituent (computed, isolated molecules, 298.15 K, machine-learned potential, ±0.02 eV)**

**Bond dissociation enthalpy**

substituent	molecule	product	bond dissociation enthalpy (eV)
hydroxy	OCCCCCS	OCCC[CH]CS + [H]	4.121
vinyl	C=CCCCCCS	C=CCCC[CH]CS + [H]	4.210
aminomethyl	NCCCCCCS	NCCCC[CH]CS + [H]	4.230
cyclopropyl	SCCCCCC1CC1	SC[CH]CCCC1CC1 + [H]	4.232
ethynyl	C#CCCCCCS	C#CCCC[CH]CS + [H]	4.255

substituent	molecule	product	bond dissociation enthalpy (eV)
2-thienyl	CS(=O)c1ncccc1-c1cccs1	CS(=O)c1n[c]ccc1-c1cccs1 + [H]	4.695
H	CS(=O)c1ccccn1	CS(=O)c1ccc[c]n1 + [H]	4.702
ethynyl	C#Cc1cccnc1S(C)=O	C#Cc1cc[c]nc1S(C)=O + [H]	4.702
silyl	CS(=O)c1ncccc1[SiH3]	CS(=O)c1n[c]ccc1[SiH3] + [H]	4.703
fluoro	CS(=O)c1ncccc1F	CS(=O)c1n[c]ccc1F + [H]	4.735

**Deprotonation enthalpy**

substituent	molecule	product	deprotonation enthalpy (eV)
cyano	N#CN1CCC([N+](=O)[O-])CC1	N#CN1CC[C-]([N+](=O)[O-])CC1	14.944
acetyl	CC(=O)N1CCC([N+](=O)[O-])CC1	CC(=O)N1CC[C-]([N+](=O)[O-])CC1	15.159
methoxycarbonyl	COC(=O)N1CCC([N+](=O)[O-])CC1	COC(=O)N1CC[C-]([N+](=O)[O-])CC1	15.208
hydroxy	O=[N+]([O-])C1CCN(O)CC1	O=[N+]([O-])[C-]1CCN(O)CC1	15.320
cyclopropyl	O=[N+]([O-])C1CCN(C2CC2)CC1	O=[N+]([O-])[C-]1CCN(C2CC2)CC1	15.415